Electron affinities of radicals, calculated (isolated molecules, 298.15 K, ±0.4 kcal/mol)

radical: anion; electron affinity (kcal/mol)
[NH]c1nncs1: [NH-]c1nncs1; 56.7